Computed geometry (isolated molecules, Å, at the energy minimum)

17
C3H7O6P
H -2.327 -0.805 2.443
H 2.346 1.679 -3.148
O 1.550 2.034 -2.746
H -0.663 -0.938 3.047
H 0.034 2.158 0.106
H -0.747 -1.495 -1.417
O 0.071 0.337 -1.690
H -1.648 -2.413 2.825
O 2.401 0.659 -0.749
C -1.432 -1.420 2.450
H 0.898 -1.324 -0.769
C -0.615 -0.505 0.468
O 0.596 2.524 -0.598
P 1.270 1.342 -1.364
O -0.713 0.606 0.934
O -0.958 -1.614 1.107
C -0.063 -0.826 -0.903

Structure: COC(=O)COP(=O)(O)O

28
C11H14O2S
H 2.636 -1.333 1.673
O -3.415 -1.085 0.722
S -2.855 -1.043 -0.598
H 0.918 -3.062 1.425
H -3.775 1.000 -1.181
C -0.606 -1.791 0.663
H 0.104 1.211 2.004
C -1.172 -1.521 -0.509
C 1.602 -1.017 1.533
C -2.750 0.650 -1.091
H -0.052 3.254 0.629
H 1.176 -0.853 2.524
H -1.215 -1.697 1.556
O -3.470 -1.773 -1.668
H -0.657 -1.582 -1.459
C 2.223 1.542 -1.203
C 0.700 1.301 1.105
H 1.299 3.467 -1.435
H -2.212 1.208 -0.329
H 1.283 -2.346 -0.145
C 1.552 0.260 0.740
H 2.985 -0.402 -0.714
C 0.608 2.452 0.328
C 1.367 2.574 -0.831
C 2.314 0.396 -0.421
H 2.823 1.632 -2.097
H -2.244 0.709 -2.050
C 0.833 -2.152 0.830

Structure: CS(=O)(=O)/C=C/CCc1ccccc1